# Bonds broken and formed, calculated (gas phase, 298.15 K, bond dissociation enthalpies in kJ/mol, from a machine-learned potential, ±2 kJ/mol)

FC(F)(F)CCCBr + OO → OC(Br)CCC(F)(F)F + O: ΔH -277 kJ/mol
  broken: C-H in FC(F)(F)CCCBr 415, O-O in OO 210
  formed: C-O in OC(Br)CCC(F)(F)F 406, H-O in O 496